Reaction energies (calculated, isolated molecules, 298.15 K, machine-learned potential, ±3 kJ/mol)

| reaction | ΔH (kJ/mol) | Gibbs energy of reaction (kJ/mol) |
| --- | --- | --- |
| CS(=O)(=O)c1cc(Br)n[nH]1 + chlorine, ClCl → CS(=O)(=O)c1[nH]nc(Br)c1Cl + hydrogen chloride, Cl | -102 | -100 |
| CS(=O)(=O)c1cc(Br)n[nH]1 + hydrogen chloride, Cl → CS(=O)(=O)c1cc(Cl)n[nH]1 + hydrogen bromide, Br | 4 | 4 |
| CS(=O)(=O)c1cc(Br)n[nH]1 + chlorine, ClCl → O=S(=O)(CCl)c1cc(Br)n[nH]1 + hydrogen chloride, Cl | -95 | -92 |
| CS(=O)(=O)c1cc(Br)n[nH]1 + nitric acid, O[N+](=O)[O-] → CS(=O)(=O)c1[nH]nc(Br)c1[N+](=O)[O-] + water, O | -89 | -81 |
| CN(C)c1ccc(CO)nc1 + nitric acid, O[N+](=O)[O-] → CN(C)c1ccc(CO)nc1[N+](=O)[O-] + water, O | -101 | -95 |
| CN(C)c1ccc(CO)nc1 → CN(C)c1ccc(C=O)nc1 + hydrogen, [H][H] | 64 | 27 |
| CN(C)c1ccc(CO)nc1 + nitric acid, O[N+](=O)[O-] → CN(C)c1cnc(CO)cc1[N+](=O)[O-] + water, O | -96 | -91 |